Bond dissociation enthalpies, calculated (gas phase, 298.15 K, from a machine-learned potential, ±0.02 eV)

**OC1CCC(O)C(O)C1**

| bond | radicals formed | bond dissociation enthalpy (eV) |
| --- | --- | --- |
| C-H | O[C]1CC(O)CCC1O + [H] | 4.145 |
| C-H | O[C]1CCC(O)CC1O + [H] | 4.147 |
| C-H | O[C]1CCC(O)C(O)C1 + [H] | 4.159 |
| C-O | [OH] + OC1C[CH]CCC1O | 4.217 |
| C-O | OC1[CH]CC(O)CC1 + [OH] | 4.314 |
| C-O | OC1[CH]CCC(O)C1 + [OH] | 4.331 |
| C-H | OC1C[CH]C(O)C(O)C1 + [H] | 4.341 |
| C-H | OC1[CH]CC(O)C(O)C1 + [H] | 4.354 |
| C-H | OC1[CH]C(O)C(O)CC1 + [H] | 4.453 |
| O-H | [O]C1CCC(O)CC1O + [H] | 4.633 |
| O-H | [O]C1CC(O)CCC1O + [H] | 4.653 |
| O-H | [O]C1CCC(O)C(O)C1 + [H] | 4.672 |

**CC(=O)Nc1cc(OC(C)=O)cc([N+](=O)[O-])c1**

| bond | radicals formed | bond dissociation enthalpy (eV) |
| --- | --- | --- |
| C-N | CC(=O)Nc1c[c]cc(OC(C)=O)c1 + O=[N+][O-] | 3.172 |
| C-O | CC(=O)Nc1cc([O])cc([N+](=O)[O-])c1 + C[C]=O | 3.418 |
| C-N | C[C]=O + CC(=O)Oc1cc([NH])cc([N+](=O)[O-])c1 | 3.675 |
| C-C | [CH3] + CC(=O)Oc1cc(N[C]=O)cc([N+](=O)[O-])c1 | 3.859 |
| C-C | CC(=O)Nc1cc(O[C]=O)cc([N+](=O)[O-])c1 + [CH3] | 4.078 |
| C-H | [CH2]C(=O)Nc1cc(OC(C)=O)cc([N+](=O)[O-])c1 + [H] | 4.249 |
| C-H | [CH2]C(=O)Oc1cc(NC(C)=O)cc([N+](=O)[O-])c1 + [H] | 4.274 |
| N-H | CC(=O)[N]c1cc(OC(C)=O)cc([N+](=O)[O-])c1 + [H] | 4.279 |
| C-O | CC(=O)Nc1c[c]cc([N+](=O)[O-])c1 + CC([O])=O | 4.328 |
| C-N | CC([NH])=O + CC(=O)Oc1c[c]cc([N+](=O)[O-])c1 | 4.807 |
| C-H | CC(=O)Nc1[c]c(OC(C)=O)cc([N+](=O)[O-])c1 + [H] | 4.940 |
| C-H | CC(=O)Nc1[c]c([N+](=O)[O-])cc(OC(C)=O)c1 + [H] | 5.050 |
| C-H | CC(=O)Nc1cc(OC(C)=O)[c]c([N+](=O)[O-])c1 + [H] | 5.061 |

**COC(=O)c1cc2cccc(OC)c2[nH]1**

| bond | radicals formed | bond dissociation enthalpy (eV) |
| --- | --- | --- |
| C-O | COC(=O)c1cc2cccc([O])c2[nH]1 + [CH3] | 2.545 |
| C-O | [CH3] + COc1cccc2cc(C([O])=O)[nH]c12 | 3.877 |
| N-H | COC(=O)C1=Cc2cccc(OC)c2[N]1 + [H] | 4.082 |
| C-H | [CH2]Oc1cccc2cc(C(=O)OC)[nH]c12 + [H] | 4.254 |
| C-H | [CH2]OC(=O)c1cc2cccc(OC)c2[nH]1 + [H] | 4.298 |
| C-O | C[O] + COc1cccc2cc([C]=O)[nH]c12 | 4.377 |
| C-O | COC(=O)c1cc2ccc[c]c2[nH]1 + C[O] | 4.466 |
| C-H | COC(=O)c1cc2c[c]cc(OC)c2[nH]1 + [H] | 4.894 |
| C-H | COC(=O)c1cc2cc[c]c(OC)c2[nH]1 + [H] | 4.912 |
| C-H | COC(=O)c1cc2[c]ccc(OC)c2[nH]1 + [H] | 4.952 |
| C-C | CO[C]=O + COc1cccc2c[c][nH]c12 | 5.058 |
| C-H | COC(=O)c1[c]c2cccc(OC)c2[nH]1 + [H] | 5.231 |

**CC(C)c1ccc(Br)cc1**

| bond | radicals formed | bond dissociation enthalpy (eV) |
| --- | --- | --- |
| C-C | [CH3] + C[CH]c1ccc(Br)cc1 | 3.311 |
| C-Br | CC(C)c1cc[c]cc1 + [Br] | 3.578 |
| C-H | C[C](C)c1ccc(Br)cc1 + [H] | 3.757 |
| C-C | C[CH]C + Brc1cc[c]cc1 | 4.400 |
| C-H | [CH2]C(C)c1ccc(Br)cc1 + [H] | 4.406 |
| C-H | CC(C)c1[c]cc(Br)cc1 + [H] | 4.860 |
| C-H | CC(C)c1c[c]c(Br)cc1 + [H] | 4.933 |

**COC(=O)c1cc(C=O)on1**

| bond | radicals formed | bond dissociation enthalpy (eV) |
| --- | --- | --- |
| C-O | [CH3] + [O]C(=O)c1cc(C=O)on1 | 3.930 |
| C-H | COC(=O)c1cc([C]=O)on1 + [H] | 4.007 |
| C-H | [CH2]OC(=O)c1cc(C=O)on1 + [H] | 4.328 |
| C-O | C[O] + O=[C]c1cc(C=O)on1 | 4.402 |
| C-C | COC(=O)c1c[c]on1 + [CH]=O | 4.430 |
| C-C | CO[C]=O + O=Cc1c[c]no1 | 4.695 |
| C-H | COC(=O)c1[c]c(C=O)on1 + [H] | 5.378 |

**N#CCC(O)CCF**

| bond | radicals formed | bond dissociation enthalpy (eV) |
| --- | --- | --- |
| C-C | [CH2]C#N + O[CH]CCF | 3.473 |
| C-C | N#CC[CH]O + [CH2]CF | 3.893 |
| C-C | [CH2]C(O)CC#N + [CH2]F | 4.068 |
| C-H | N#CC[C](O)CCF + [H] | 4.085 |
| C-H | N#C[CH]C(O)CCF + [H] | 4.106 |
| C-O | N#CC[CH]CCF + [OH] | 4.234 |
| C-H | N#CCC(O)C[CH]F + [H] | 4.350 |
| C-H | N#CCC(O)[CH]CF + [H] | 4.409 |
| O-H | N#CCC([O])CCF + [H] | 4.686 |
| C-F | [CH2]CC(O)CC#N + [F] | 4.917 |
| C-C | [C]#N + [CH2]C(O)CCF | 5.295 |

**C[Si](C)(C)C(Br)CCC(N)=O**

| bond | radicals formed | bond dissociation enthalpy (eV) |
| --- | --- | --- |
| C-Br | C[Si](C)(C)[CH]CCC(N)=O + [Br] | 3.023 |
| C-C | [CH2]C(Br)[Si](C)(C)C + [CH2]C(N)=O | 3.678 |
| C-C | C[Si](C)(C)[CH]Br + [CH2]CC(N)=O | 3.759 |
| C-C | [CH2]CC(Br)[Si](C)(C)C + N[C]=O | 3.873 |
| C-Si | C[Si](C)C + NC(=O)CC[CH]Br | 3.910 |
| C-H | C[Si](C)(C)[C](Br)CCC(N)=O + [H] | 4.004 |
| C-Si | [CH3] + C[Si](C)C(Br)CCC(N)=O | 4.011 |
| C-H | C[Si](C)(C)C(Br)C[CH]C(N)=O + [H] | 4.107 |
| C-H | C[Si](C)(C)C(Br)[CH]CC(N)=O + [H] | 4.131 |
| C-N | C[Si](C)(C)C(Br)CC[C]=O + [NH2] | 4.317 |
| C-H | [CH2][Si](C)(C)C(Br)CCC(N)=O + [H] | 4.392 |
| N-H | C[Si](C)(C)C(Br)CCC([NH])=O + [H] | 4.881 |

**CC(=O)c1cccc(Cl)n1**

| bond | radicals formed | bond dissociation enthalpy (eV) |
| --- | --- | --- |
| C-C | [CH3] + O=[C]c1cccc(Cl)n1 | 3.871 |
| C-Cl | CC(=O)c1ccc[c]n1 + [Cl] | 4.031 |
| C-C | C[C]=O + Clc1ccc[c]n1 | 4.105 |
| C-H | [CH2]C(=O)c1cccc(Cl)n1 + [H] | 4.144 |
| C-H | CC(=O)c1c[c]cc(Cl)n1 + [H] | 4.883 |
| C-H | CC(=O)c1cc[c]c(Cl)n1 + [H] | 4.981 |
| C-H | CC(=O)c1[c]ccc(Cl)n1 + [H] | 5.032 |